## Reaction energies, calculated (gas phase, 298.15 K, ±0.7 kcal/mol)

reaction	type	reaction enthalpy (kcal/mol)
COc1cocc1N + O[N+](=O)[O-] → COc1c(N)coc1[N+](=O)[O-] + O	nitration of the aromatic ring with nitric acid	-24.6